# Computed reaction thermochemistry (gas phase, 298.15 K, from a machine-learned potential, ±3 kJ/mol)

reaction,reaction enthalpy (kJ/mol)
O=C(O)CCO[N+](=O)[O-] + C = CCC(=O)O + CO[N+](=O)[O-],14
O=C(O)CCO[N+](=O)[O-] + CN = CNC(=O)CCO[N+](=O)[O-] + O,-30
CC(=O)Nc1cccc(C(=O)O)c1CN + ClCl = NCc1c(NC(=O)CCl)cccc1C(=O)O + Cl,-110
CC(=O)Nc1cccc(C(=O)O)c1CN + C = CC(=O)Nc1cccc(C(=O)O)c1C + CN,37